Geometry of C=C[C@@H]1CO[C@H](C(N)=O)C1, C7H11NO2, calculated (isolated molecules, Å, at the energy minimum):

21
C=C[C@@H]1CO[C@H](C(N)=O)C1
C 0.626 -0.873 0.285
N -1.981 2.536 -0.165
C -0.682 -0.614 1.021
H -0.770 -1.155 1.961
H 1.721 0.632 -0.893
H 1.442 -0.884 1.012
H -2.330 2.013 0.617
H -2.533 3.256 -0.592
H 1.423 -4.054 -0.890
C -0.655 2.505 -0.427
C 0.128 1.465 0.354
H 0.916 1.996 0.890
H 0.089 0.281 -1.459
H 2.226 -3.107 0.479
C 1.469 -3.155 -0.293
H -1.534 -0.870 0.381
O -0.097 3.216 -1.242
C 0.713 0.392 -0.570
H -0.119 -2.219 -1.282
C 0.629 -2.142 -0.498
O -0.685 0.782 1.312

Rotational constants (GHz): 3.152, 0.733, 0.656